Conformers (computed, gas phase, atoms numbered as in the SMILES, hydrogens last, ±0.1 kcal/mol):

C#Cc1cc[nH]c1CSc1cc(OCC)c2c(c1)SCC2

| conformer | shape | energy above the lowest (kcal/mol) |
| --- | --- | --- |
| 1 | N6-C7-C8-S9 -92°; C7-C8-S9-C10 47°; C8-S9-C10-C11 -92°; C11-C12-O13-C14 3°; C12-O13-C14-C15 176° | 0.00 |
| 2 | N6-C7-C8-S9 91°; C7-C8-S9-C10 -47°; C8-S9-C10-C11 91°; C11-C12-O13-C14 -5°; C12-O13-C14-C15 -177° | 0.02 |
| 3 | N6-C7-C8-S9 -68°; C7-C8-S9-C10 -59°; C8-S9-C10-C11 -89°; C11-C12-O13-C14 2°; C12-O13-C14-C15 178° | 0.42 |
| 4 | N6-C7-C8-S9 -45°; C7-C8-S9-C10 -62°; C8-S9-C10-C11 166°; C11-C12-O13-C14 1°; C12-O13-C14-C15 179° | 0.74 |
| 5 | N6-C7-C8-S9 -47°; C7-C8-S9-C10 -58°; C8-S9-C10-C11 -68°; C11-C12-O13-C14 4°; C12-O13-C14-C15 78° | 1.35 |

CC(=O)N[C@]1(/N=C\COc2ccccc2N)CC[C@@H]1S(N)(=O)=O

| conformer | shape | energy above the lowest (kcal/mol) |
| --- | --- | --- |
| 1 | C1-C2-N4-C5 172°; C2-N4-C5-N6 73°; N4-C5-N6-C7 21°; N6-C7-C8-O9 176°; C7-C8-O9-C10 -73°; hydrogen bond N4-H···O22 2.04 Å | 0.00 |
| 2 | C1-C2-N4-C5 -164°; C2-N4-C5-N6 -79°; N4-C5-N6-C7 -16°; N6-C7-C8-O9 -170°; C7-C8-O9-C10 180°; hydrogen bond N21-H···O3 1.97 Å | 0.45 |
| 3 | C1-C2-N4-C5 -168°; C2-N4-C5-N6 -60°; N4-C5-N6-C7 -28°; N6-C7-C8-O9 -52°; C7-C8-O9-C10 153° | 0.71 |
| 4 | C1-C2-N4-C5 -173°; C2-N4-C5-N6 -59°; N4-C5-N6-C7 -28°; N6-C7-C8-O9 -52°; C7-C8-O9-C10 155° | 1.07 |
| 5 | C1-C2-N4-C5 160°; C2-N4-C5-N6 121°; N4-C5-N6-C7 -57°; N6-C7-C8-O9 -162°; C7-C8-O9-C10 176° | 2.06 |

C/C(F)=C/CF

| conformer | shape | energy above the lowest (kcal/mol) |
| --- | --- | --- |
| 1 | C2-C4-C5-F6 -122° | 0.00 |
| 2 | C2-C4-C5-F6 0° | 3.84 |

C/C(F)=C\CF

| conformer | shape | energy above the lowest (kcal/mol) |
| --- | --- | --- |
| 1 | C2-C4-C5-F6 112° | 0.00 |
| 2 | C2-C4-C5-F6 14° | 1.74 |

NN[C@]12CCC[C@H]1C[C@H](C(=O)O)CC2

| conformer | shape | energy above the lowest (kcal/mol) |
| --- | --- | --- |
| 1 | H15-N1-N2-C3 86°; N1-N2-C3-C4 -56°; C8-C9-C10-O11 -14°; C9-C10-O12-H28 178°; N2 on C3 axial; C4 on C3 equatorial; C6 on C7 axial; C10 on C9 equatorial | 0.00 |
| 2 | H15-N1-N2-C3 150°; N1-N2-C3-C4 52°; C8-C9-C10-O11 -109°; C9-C10-O12-H28 -178°; N2 on C3 axial; C4 on C3 equatorial; C6 on C7 axial; C10 on C9 equatorial | 0.16 |
| 3 | H15-N1-N2-C3 -88°; N1-N2-C3-C4 -71°; C8-C9-C10-O11 -130°; C9-C10-O12-H28 178°; N2 on C3 equatorial; C4 on C3 axial; C6 on C7 equatorial; C10 on C9 axial | 0.18 |
| 4 | H15-N1-N2-C3 150°; N1-N2-C3-C4 53°; C8-C9-C10-O11 -15°; C9-C10-O12-H28 178°; N2 on C3 axial; C4 on C3 equatorial; C6 on C7 axial; C10 on C9 equatorial | 0.39 |
| 5 | H15-N1-N2-C3 88°; N1-N2-C3-C4 167°; C8-C9-C10-O11 4°; C9-C10-O12-H28 -178°; N2 on C3 equatorial; C4 on C3 axial; C6 on C7 equatorial; C10 on C9 axial | 0.68 |

NN[C@]12CCC[C@H]1C[C@@H](C(=O)O)CC2

| conformer | shape | energy above the lowest (kcal/mol) |
| --- | --- | --- |
| 1 | H15-N1-N2-C3 -88°; N1-N2-C3-C4 175°; C8-C9-C10-O11 19°; C9-C10-O12-H28 -178°; N2 on C3 equatorial; C4 on C3 axial; C6 on C7 equatorial; C10 on C9 equatorial | 0.00 |
| 2 | H15-N1-N2-C3 -88°; N1-N2-C3-C4 -58°; C8-C9-C10-O11 129°; C9-C10-O12-H28 -178°; N2 on C3 axial; C4 on C3 equatorial; C6 on C7 axial; C10 on C9 axial | 0.34 |
| 3 | H15-N1-N2-C3 153°; N1-N2-C3-C4 -71°; C8-C9-C10-O11 -116°; C9-C10-O12-H28 -179°; N2 on C3 equatorial; C4 on C3 axial; C6 on C7 equatorial; C10 on C9 equatorial | 0.37 |
| 4 | H15-N1-N2-C3 -85°; N1-N2-C3-C4 -62°; C8-C9-C10-O11 17°; C9-C10-O12-H28 -178°; N2 on C3 equatorial; C4 on C3 axial; C6 on C7 equatorial; C10 on C9 equatorial | 0.53 |
| 5 | H15-N1-N2-C3 -149°; N1-N2-C3-C4 -59°; C8-C9-C10-O11 17°; C9-C10-O12-H28 -178°; N2 on C3 equatorial; C4 on C3 axial; C6 on C7 equatorial; C10 on C9 equatorial | 0.67 |